Conformers of CN[C@@]1(F)[C@@H](C#N)CC[C@]1(F)O[C@H](C=O)OC(F)(F)F, calculated (isolated molecules, atoms numbered as in the SMILES, hydrogens last, ±0.4 kJ/mol):

{"conformer": "1", "shape": "C1-N2-C3-F4 -52°; C9-C10-O12-C13 64°; C10-O12-C13-C14 -114°; O12-C13-C14-O15 32°; O12-C13-O16-C17 -78°", "energy_above_the_lowest_kj_per_mol": 0.0}
{"conformer": "2", "shape": "C1-N2-C3-F4 -71°; C9-C10-O12-C13 -174°; C10-O12-C13-C14 -73°; O12-C13-C14-O15 120°; O12-C13-O16-C17 -94°", "energy_above_the_lowest_kj_per_mol": 4.6}
{"conformer": "3", "shape": "C1-N2-C3-F4 -52°; C9-C10-O12-C13 176°; C10-O12-C13-C14 -124°; O12-C13-C14-O15 135°; O12-C13-O16-C17 77°", "energy_above_the_lowest_kj_per_mol": 7.8}
{"conformer": "4", "shape": "C1-N2-C3-F4 -55°; C9-C10-O12-C13 165°; C10-O12-C13-C14 -99°; O12-C13-C14-O15 13°; O12-C13-O16-C17 -96°", "energy_above_the_lowest_kj_per_mol": 7.9}
{"conformer": "5", "shape": "C1-N2-C3-F4 -52°; C9-C10-O12-C13 173°; C10-O12-C13-C14 -117°; O12-C13-C14-O15 -117°; O12-C13-O16-C17 -155°", "energy_above_the_lowest_kj_per_mol": 7.9}